Geometry, computed (isolated molecules, Å, at the energy minimum):

47
C16H24FN3O2S
F 2.449 1.062 -1.831
N 1.001 -0.304 1.185
H -1.966 -2.801 -1.551
C 1.529 -0.320 -0.174
C -1.632 -0.645 3.014
H -0.740 0.815 -5.360
N -1.813 -2.322 -2.430
H 4.769 0.098 -0.015
H 0.881 -0.571 -2.185
H -2.812 -0.578 -1.984
C 0.537 -0.869 -1.194
C 2.890 -1.026 -0.161
H 0.769 2.432 0.634
H -1.888 -0.016 5.113
N -1.061 0.951 -0.578
H 2.846 -1.947 0.414
C -1.556 0.377 4.155
O 3.115 1.301 0.305
C -1.041 0.339 -4.460
H 3.933 -0.117 1.537
H 1.552 3.129 -0.785
H -1.313 -1.037 -0.150
O 0.526 -2.524 1.332
C -1.388 -0.201 -3.439
H -0.802 2.883 -1.287
C -0.169 -1.130 3.130
H -0.918 -2.634 -2.784
C 0.509 -1.393 1.802
H 0.046 1.694 -2.244
C 1.037 2.245 -0.406
H -2.964 1.566 -1.359
H -2.384 -1.425 3.118
C 2.016 1.104 -0.494
H -2.994 0.596 0.122
H -1.767 -0.134 2.062
C 3.797 0.034 0.469
C -0.915 -0.444 -0.985
H 0.872 0.577 1.657
H 0.572 -1.955 -1.144
H 3.194 -1.252 -1.180
H -0.063 -2.020 3.743
H -2.474 2.279 0.184
C -1.785 -0.876 -2.201
H -2.013 1.345 3.970
C -0.222 1.962 -1.221
C -2.440 1.368 -0.414
S 0.277 0.386 4.071

Structure: C#C[C@@H](N)[C@H]1C[C@@]2(NC(=O)[C@@H]3CCS3)CCO[C@]2(F)CCN1C

24
C8H9Cl2NO3S
C 1.655 1.309 -0.980
H 3.070 0.345 0.111
H -2.993 -2.088 3.356
C 1.717 2.589 -0.251
H -2.258 -0.948 -0.753
H -1.274 -1.616 3.489
Cl 1.280 -0.691 -3.266
Cl -1.498 0.071 -3.299
O -2.138 -1.583 1.602
O 0.049 -2.003 1.260
H -0.074 1.954 -2.077
N 2.141 0.159 -0.242
C 0.209 1.106 -1.458
H 1.546 -0.038 0.554
C -0.051 -0.195 -2.239
H 1.814 4.538 0.904
C -2.010 -2.165 2.908
O -0.303 -1.215 -1.351
S -0.970 0.994 -0.081
C 1.766 3.626 0.362
C -1.240 -0.801 -0.393
H 2.267 1.408 -1.879
C -1.002 -1.554 0.899
H -1.702 -3.203 2.824

Structure: C#C[C@@H](N)[C@@H]1S[C@H](C(=O)OC)OC1(Cl)Cl

24
C8H9Cl2NO3S
S 0.319 -1.311 0.676
O -1.723 1.367 0.658
C 1.094 -1.607 -2.297
C -0.111 0.014 1.832
H 1.828 0.851 -2.898
C 1.874 -0.645 -1.509
H -3.952 -0.032 0.797
H -3.963 1.247 2.025
C -3.774 0.193 1.845
H 2.658 -1.190 -0.982
O 0.836 1.053 1.687
H 0.097 0.466 -0.931
C -1.498 0.526 1.486
Cl 1.565 2.621 -0.205
Cl 3.261 0.580 0.922
H 3.094 0.945 -1.869
N 2.519 0.305 -2.399
H -4.392 -0.426 2.484
O -2.419 -0.130 2.192
C 0.939 -0.030 -0.447
C 0.420 -2.375 -2.934
H -0.159 -3.061 -3.500
C 1.563 0.997 0.515
H -0.075 -0.357 2.853

Structure: C#C[C@@H](N)[C@H]1S[C@H](C(=O)OC)OC1(Cl)Cl